Geometry, calculated (isolated molecules, Å, at the energy minimum):

**NCc1cccc(/C=C\[C@@H]2CO2)c1, C11H13NO**

Rotational constants (GHz): 1.093, 0.564, 0.396

26
NCc1cccc(/C=C\[C@@H]2CO2)c1
N -2.00 -2.56 0.14
C -0.66 -2.79 -0.39
C 0.02 -1.58 -0.99
C 0.14 -1.44 -2.37
C 0.75 -0.31 -2.91
C 1.23 0.69 -2.08
C 1.08 0.58 -0.69
C 1.59 1.65 0.18
C 0.99 2.11 1.29
C -0.34 1.69 1.76
C -0.96 2.29 2.94
O -0.39 0.98 3.02
C 0.50 -0.57 -0.17
H -1.95 -1.87 0.89
H -2.59 -2.16 -0.58
H -0.04 -3.18 0.42
H -0.73 -3.58 -1.14
H -0.22 -2.22 -3.03
H 0.86 -0.21 -3.98
H 1.70 1.57 -2.50
H 2.53 2.10 -0.11
H 1.49 2.87 1.88
H -1.00 1.26 1.01
H -0.42 3.05 3.48
H -2.04 2.32 3.02
H 0.43 -0.69 0.91

**Nc1ccc(-c2cccc(/C=C/B(O)O)c2)cc1, C14H14BNO2**

Rotational constants (GHz): 0.742, 0.169, 0.140

32
Nc1ccc(-c2cccc(/C=C/B(O)O)c2)cc1
N 0.29 0.56 -5.71
C -0.02 0.53 -4.35
C 0.97 0.73 -3.38
C 0.65 0.76 -2.04
C -0.67 0.60 -1.60
C -1.01 0.64 -0.16
C -2.19 1.25 0.28
C -2.50 1.29 1.63
C -1.65 0.70 2.56
C -0.47 0.08 2.14
C 0.39 -0.54 3.16
C 1.52 -1.25 2.96
B 2.32 -1.85 4.15
O 3.48 -2.57 3.98
O 1.86 -1.67 5.42
C -0.17 0.05 0.78
C -1.66 0.42 -2.57
C -1.34 0.38 -3.92
H 1.24 0.29 -5.92
H -0.37 0.07 -6.29
H 2.00 0.87 -3.70
H 1.43 0.93 -1.31
H -2.84 1.73 -0.44
H -3.41 1.78 1.96
H -1.89 0.73 3.61
H 0.06 -0.41 4.18
H 1.86 -1.40 1.94
H 3.74 -2.66 3.07
H 2.44 -2.08 6.06
H 0.73 -0.45 0.44
H -2.68 0.27 -2.27
H -2.12 0.23 -4.66

**Nc1ccc(-c2cccc(/C=C\B(O)O)c2)cc1, C14H14BNO2**

Rotational constants (GHz): 0.638, 0.245, 0.186

32
Nc1ccc(-c2cccc(/C=C\B(O)O)c2)cc1
N 3.93 3.45 -1.11
C 2.73 2.76 -0.88
C 1.57 3.46 -0.56
C 0.39 2.77 -0.28
C 0.35 1.38 -0.30
C -0.90 0.65 0.00
C -2.14 1.12 -0.43
C -3.31 0.42 -0.13
C -3.25 -0.77 0.58
C -2.02 -1.28 1.00
C -1.97 -2.55 1.75
C -1.08 -3.55 1.59
B 0.04 -3.72 0.51
O 0.97 -4.68 0.75
O 0.13 -3.04 -0.67
C -0.86 -0.55 0.73
C 1.52 0.69 -0.62
C 2.70 1.37 -0.90
H 4.59 2.94 -1.67
H 3.81 4.39 -1.45
H 1.58 4.54 -0.52
H -0.49 3.33 -0.02
H -2.19 2.03 -1.01
H -4.26 0.80 -0.47
H -4.16 -1.32 0.80
H -2.75 -2.67 2.50
H -1.18 -4.38 2.27
H 1.60 -4.75 0.03
H -0.55 -2.37 -0.77
H 0.09 -0.90 1.12
H 1.51 -0.39 -0.66
H 3.59 0.81 -1.16

**Nc1ccc(-c2cccc(/C=C/CCO)c2)cc1, C16H17NO**

Rotational constants (GHz): 0.899, 0.154, 0.136

35
Nc1ccc(-c2cccc(/C=C/CCO)c2)cc1
N 4.74 4.20 -0.91
C 3.71 3.37 -0.46
C 3.48 3.22 0.91
C 2.42 2.44 1.36
C 1.56 1.80 0.46
C 0.42 0.98 0.94
C -0.32 1.37 2.06
C -1.38 0.59 2.50
C -1.73 -0.58 1.83
C -1.01 -0.98 0.71
C -1.32 -2.21 -0.04
C -2.43 -2.94 0.06
C -2.71 -4.15 -0.77
C -3.76 -3.85 -1.84
O -3.30 -2.89 -2.77
C 0.07 -0.20 0.28
C 1.80 1.97 -0.91
C 2.86 2.74 -1.36
H 5.08 3.97 -1.83
H 5.50 4.32 -0.26
H 4.13 3.70 1.62
H 2.27 2.32 2.42
H -0.08 2.29 2.57
H -1.95 0.90 3.36
H -2.55 -1.18 2.20
H -0.56 -2.53 -0.75
H -3.22 -2.63 0.74
H -1.80 -4.49 -1.26
H -3.08 -4.97 -0.15
H -4.69 -3.52 -1.37
H -3.98 -4.75 -2.42
H -2.97 -2.14 -2.27
H 0.65 -0.53 -0.57
H 1.14 1.50 -1.63
H 3.01 2.87 -2.42

**Nc1ccc(-c2cccc(/C=C/CCl)c2)cc1, C15H14ClN**

Rotational constants (GHz): 0.627, 0.176, 0.141

31
Nc1ccc(-c2cccc(/C=C/CCl)c2)cc1
N 4.64 2.34 -1.95
C 3.46 1.94 -1.31
C 3.20 2.31 0.01
C 2.01 1.96 0.62
C 1.03 1.23 -0.07
C -0.24 0.85 0.58
C -0.89 1.72 1.46
C -2.09 1.37 2.04
C -2.68 0.15 1.76
C -2.05 -0.75 0.89
C -2.69 -2.04 0.62
C -2.12 -3.11 0.05
C -2.86 -4.38 -0.18
Cl -2.98 -4.73 -1.94
C -0.83 -0.38 0.31
C 1.30 0.87 -1.39
C 2.49 1.22 -2.01
H 5.41 2.52 -1.32
H 4.92 1.76 -2.71
H 3.94 2.87 0.56
H 1.84 2.23 1.65
H -0.45 2.70 1.66
H -2.59 2.06 2.71
H -3.63 -0.12 2.21
H -3.73 -2.12 0.93
H -1.09 -3.09 -0.26
H -2.35 -5.24 0.25
H -3.88 -4.32 0.20
H -0.33 -1.07 -0.36
H 0.56 0.33 -1.96
H 2.67 0.95 -3.04